**Conformers of C[C@H](Cc1ccco1)OC(=O)C[C@H]1CO1, calculated (isolated molecules, atoms numbered as in the SMILES, hydrogens last, from a machine-learned potential, ±0.004 eV)**

| conformer | shape | relative energy (eV) |
| --- | --- | --- |
| 1 | C1-C2-C3-C4 -62°; C2-C3-C4-C5 -91°; C1-C2-O9-C10 -163°; C2-O9-C10-O11 4°; O9-C10-C12-C13 137° | 0.000 |
| 2 | C1-C2-C3-C4 -178°; C2-C3-C4-C5 121°; C1-C2-O9-C10 -90°; C2-O9-C10-O11 7°; O9-C10-C12-C13 63° | 0.005 |
| 3 | C1-C2-C3-C4 178°; C2-C3-C4-C5 110°; C1-C2-O9-C10 -85°; C2-O9-C10-O11 2°; O9-C10-C12-C13 -178° | 0.029 |
| 4 | C1-C2-C3-C4 -67°; C2-C3-C4-C5 98°; C1-C2-O9-C10 -165°; C2-O9-C10-O11 5°; O9-C10-C12-C13 -177° | 0.033 |
| 5 | C1-C2-C3-C4 62°; C2-C3-C4-C5 -116°; C1-C2-O9-C10 -156°; C2-O9-C10-O11 -1°; O9-C10-C12-C13 179° | 0.038 |